# Vibrations, computed (isolated molecules, harmonic)

## C=CC/C=C/C=C/C(C)=O, C9H12O

Harmonic vibrations (cm^-1): 35, 54, 86, 97, 113, 143, 205, 231, 250, 330, 382, 418, 453, 549, 572, 576, 668, 810, 831, 881, 909, 940, 949, 972, 1010, 1020, 1025, 1048, 1073, 1133, 1182, 1219, 1267, 1282, 1302, 1322, 1324, 1330, 1366, 1397, 1456, 1479, 1480, 1489, 1652, 1688, 1701, 1729, 3030, 3048, 3078, 3119, 3140, 3143, 3150, 3156, 3161, 3166, 3174, 3238
Zero-point energy: 485 kJ/mol
Entropy at 298.15 K (vibrations below 60 cm^-1 counted as 60): 446.8 J/(mol K)
Rotational constants (GHz): 5.116, 0.362, 0.348

## C=CC/C=C/C=C\C(C)=O, C9H12O

Harmonic vibrations (cm^-1): 30, 39, 64, 117, 121, 131, 165, 249, 286, 336, 383, 421, 466, 506, 603, 659, 712, 766, 843, 868, 912, 937, 950, 982, 994, 1021, 1032, 1046, 1073, 1109, 1160, 1210, 1230, 1263, 1293, 1319, 1325, 1339, 1391, 1456, 1459, 1476, 1481, 1484, 1632, 1680, 1694, 1743, 3031, 3042, 3081, 3111, 3133, 3138, 3142, 3155, 3166, 3173, 3212, 3236
Zero-point energy: 485 kJ/mol
Entropy at 298.15 K (vibrations below 60 cm^-1 counted as 60): 446.3 J/(mol K)
Rotational constants (GHz): 4.646, 0.421, 0.400

## C=CC/C=C\C=C/C(C)=O, C9H12O

Harmonic vibrations (cm^-1): 15, 35, 41, 112, 128, 154, 203, 246, 301, 312, 409, 456, 534, 555, 596, 628, 723, 757, 827, 842, 903, 941, 956, 983, 998, 1002, 1024, 1033, 1045, 1088, 1129, 1207, 1224, 1258, 1288, 1326, 1345, 1389, 1397, 1450, 1471, 1484, 1484, 1493, 1626, 1677, 1689, 1744, 3033, 3041, 3070, 3110, 3147, 3156, 3157, 3159, 3167, 3177, 3225, 3242
Zero-point energy: 486 kJ/mol
Entropy at 298.15 K (vibrations below 60 cm^-1 counted as 60): 442.1 J/(mol K)
Rotational constants (GHz): 3.460, 0.506, 0.496

## C=CC/C=C\C=C\C(C)=O, C9H12O

Harmonic vibrations (cm^-1): 11, 43, 93, 114, 140, 145, 181, 239, 268, 334, 404, 482, 527, 538, 564, 613, 641, 772, 833, 875, 899, 941, 955, 985, 998, 1018, 1022, 1027, 1047, 1094, 1148, 1215, 1263, 1285, 1294, 1326, 1330, 1347, 1397, 1440, 1454, 1479, 1489, 1491, 1644, 1690, 1694, 1728, 3034, 3048, 3070, 3119, 3148, 3152, 3159, 3165, 3171, 3172, 3184, 3243
Zero-point energy: 486 kJ/mol
Entropy at 298.15 K (vibrations below 60 cm^-1 counted as 60): 441.3 J/(mol K)
Rotational constants (GHz): 2.759, 0.514, 0.479

## C=CC/C=C\C=C/C1CC1, C10H14

Harmonic vibrations (cm^-1): 64, 72, 89, 128, 143, 208, 233, 276, 318, 386, 471, 512, 566, 620, 695, 769, 778, 786, 840, 866, 907, 916, 933, 948, 960, 977, 988, 1008, 1024, 1046, 1049, 1075, 1114, 1145, 1164, 1207, 1218, 1223, 1273, 1282, 1326, 1344, 1351, 1430, 1453, 1471, 1473, 1480, 1511, 1688, 1690, 1694, 3010, 3081, 3130, 3134, 3141, 3142, 3146, 3152, 3153, 3158, 3195, 3228, 3236, 3242
Zero-point energy: 552 kJ/mol
Entropy at 298.15 K (vibrations below 60 cm^-1 counted as 60): 424.6 J/(mol K)
Rotational constants (GHz): 1.573, 1.114, 0.755

## C=CC/C=C/C=C\[C@H]1CO1, C9H12O

Harmonic vibrations (cm^-1): 30, 54, 64, 111, 116, 165, 256, 278, 319, 385, 391, 484, 540, 616, 680, 770, 842, 846, 854, 904, 937, 946, 955, 971, 1011, 1020, 1054, 1070, 1096, 1135, 1158, 1168, 1193, 1239, 1268, 1283, 1296, 1320, 1335, 1337, 1378, 1456, 1471, 1482, 1527, 1663, 1691, 1711, 3028, 3076, 3107, 3140, 3142, 3150, 3154, 3158, 3169, 3178, 3204, 3237
Zero-point energy: 488 kJ/mol
Entropy at 298.15 K (vibrations below 60 cm^-1 counted as 60): 435.7 J/(mol K)
Rotational constants (GHz): 4.785, 0.382, 0.373